Heats of reaction (computed, isolated molecules, 298.15 K, from a machine-learned potential, ±0.04 eV):

reaction: ΔH (eV), Gibbs energy of reaction (eV)
C#Cc1cccc(NC(=O)CN(C)C)c1 + ClCl (chlorine) -> C#Cc1cccc(NC(=O)CN(C)CCl)c1 + Cl (hydrogen chloride): -1.417, -1.389
C#Cc1cccc(NC(=O)CN(C)C)c1 + O[N+](=O)[O-] (nitric acid) -> C#Cc1cccc(NC(=O)CN(C)C)c1[N+](=O)[O-] + O (water): -1.084, -1.007
C#Cc1cccc(NC(=O)CN(C)C)c1 + C (methane) -> C#C (acetylene) + Cc1cccc(NC(=O)CN(C)C)c1: 0.345, 0.315
C#Cc1cccc(NC(=O)CN(C)C)c1 + [H][H] (hydrogen) -> C=Cc1cccc(NC(=O)CN(C)C)c1: -1.783, -1.402
C#Cc1cccc(NC(=O)CN(C)C)c1 + ClCl (chlorine) -> C#Cc1cccc(NC(=O)C(Cl)N(C)C)c1 + Cl (hydrogen chloride): -1.301, -1.285
C#Cc1cccc(NC(=O)CN(C)C)c1 + ClCl (chlorine) -> C#Cc1cccc(NC(=O)CN(C)C)c1Cl + Cl (hydrogen chloride): -1.257, -1.221
C#Cc1cccc(NC(=O)CN(C)C)c1 + O[N+](=O)[O-] (nitric acid) -> C#Cc1ccc([N+](=O)[O-])c(NC(=O)CN(C)C)c1 + O (water): -1.251, -1.177
C#Cc1cccc(NC(=O)CN(C)C)c1 + ClCl (chlorine) -> C#Cc1ccc(Cl)c(NC(=O)CN(C)C)c1 + Cl (hydrogen chloride): -1.286, -1.256
C#Cc1cccc(NC(=O)CN)c1 + ClCl (chlorine) -> C#Cc1ccc(Cl)c(NC(=O)CN)c1 + Cl (hydrogen chloride): -1.278, -1.251
C#Cc1cccc(NC(=O)CN)c1 + ClCl (chlorine) -> C#Cc1cc(NC(=O)CN)ccc1Cl + Cl (hydrogen chloride): -1.219, -1.193
C#Cc1cccc(NC(=O)CN)c1 + C (methane) -> C#Cc1cccc(NC=O)c1 + CCN (ethylamine): 0.494, 0.400
C#Cc1cccc(NC(=O)CN)c1 + [H][H] (hydrogen) -> C=Cc1cccc(NC(=O)CN)c1: -1.783, -1.405
C#Cc1cccc(NC(=O)CN)c1 + C (methane) -> C#C (acetylene) + Cc1cccc(NC(=O)CN)c1: 0.346, 0.316
C#Cc1cccc(NC(=O)CN)c1 + O (water) -> C#Cc1cccc(N)c1 + NCC(=O)O (glycine): 0.176, 0.083
C#Cc1cccc(NC(=O)CN)c1 + ClCl (chlorine) -> C#Cc1cccc(NC(=O)C(N)Cl)c1 + Cl (hydrogen chloride): -1.248, -1.204
C#Cc1cccc(NC(=O)CN)c1 + O[N+](=O)[O-] (nitric acid) -> C#Cc1cc(NC(=O)CN)cc([N+](=O)[O-])c1 + O (water): -1.288, -1.225